# Conformers, computed (isolated molecules, atoms numbered as in the SMILES, hydrogens last, ±0.1 kcal/mol)

## O=C([SiH3])CCC(=O)Cc1ccccc1

| conformer | shape | energy above the lowest (kcal/mol) |
| --- | --- | --- |
| 1 | O1-C2-C4-C5 60°; C2-C4-C5-C6 62°; C4-C5-C6-O7 -10°; C5-C6-C8-C9 -79°; C6-C8-C9-C10 110° | 0.00 |
| 2 | O1-C2-C4-C5 3°; C2-C4-C5-C6 65°; C4-C5-C6-O7 32°; C5-C6-C8-C9 -54°; C6-C8-C9-C10 -70° | 0.07 |
| 3 | O1-C2-C4-C5 -57°; C2-C4-C5-C6 -60°; C4-C5-C6-O7 3°; C5-C6-C8-C9 -65°; C6-C8-C9-C10 -59° | 0.34 |
| 4 | O1-C2-C4-C5 -61°; C2-C4-C5-C6 -61°; C4-C5-C6-O7 1°; C5-C6-C8-C9 -76°; C6-C8-C9-C10 -65° | 0.36 |
| 5 | O1-C2-C4-C5 -25°; C2-C4-C5-C6 -68°; C4-C5-C6-O7 0°; C5-C6-C8-C9 76°; C6-C8-C9-C10 -114° | 0.37 |

## C#CCC(=O)CNC(C)=O

| conformer | shape | energy above the lowest (kcal/mol) |
| --- | --- | --- |
| 1 | C2-C3-C4-O5 -169°; C3-C4-C6-N7 177°; C4-C6-N7-C8 179°; C6-N7-C8-C9 -178° | 0.00 |
| 2 | C2-C3-C4-O5 -158°; C3-C4-C6-N7 174°; C4-C6-N7-C8 -179°; C6-N7-C8-C9 180° | 0.00 |
| 3 | C2-C3-C4-O5 -141°; C3-C4-C6-N7 158°; C4-C6-N7-C8 -68°; C6-N7-C8-C9 169° | 0.73 |
| 4 | C2-C3-C4-O5 1°; C3-C4-C6-N7 180°; C4-C6-N7-C8 179°; C6-N7-C8-C9 -180° | 1.10 |
| 5 | C2-C3-C4-O5 117°; C3-C4-C6-N7 2°; C4-C6-N7-C8 -77°; C6-N7-C8-C9 175° | 1.22 |

## OC[C@H](F)c1ccccc1

| conformer | shape | energy above the lowest (kcal/mol) |
| --- | --- | --- |
| 1 | H11-O1-C2-C3 57°; O1-C2-C3-F4 -60°; C2-C3-C5-C6 -92° | 0.00 |
| 2 | H11-O1-C2-C3 -58°; O1-C2-C3-F4 62°; C2-C3-C5-C6 -72° | 1.54 |
| 3 | H11-O1-C2-C3 168°; O1-C2-C3-F4 -68°; C2-C3-C5-C6 -83° | 2.48 |
| 4 | H11-O1-C2-C3 -168°; O1-C2-C3-F4 -170°; C2-C3-C5-C6 -87° | 2.67 |
| 5 | H11-O1-C2-C3 -170°; O1-C2-C3-F4 68°; C2-C3-C5-C6 -90° | 3.43 |

## C#CNC(=O)[C@](CN)(C(C)C)[C@]12CC[C@H]1[C@H]2Oc1nccnn1

| conformer | shape | energy above the lowest (kcal/mol) |
| --- | --- | --- |
| 1 | C2-N3-C4-O5 2°; N3-C4-C6-C7 -14°; C4-C6-C7-N8 60°; C6-C7-N8-H28 -178°; C4-C6-C9-C10 50°; hydrogen bond N3-H···N8 1.87 Å | 0.00 |
| 2 | C2-N3-C4-O5 1°; N3-C4-C6-C7 -35°; C4-C6-C7-N8 64°; C6-C7-N8-H28 76°; C4-C6-C9-C10 67°; hydrogen bond N3-H···N8 1.86 Å | 0.72 |
| 3 | C2-N3-C4-O5 -3°; N3-C4-C6-C7 25°; C4-C6-C7-N8 -62°; C6-C7-N8-H28 170°; C4-C6-C9-C10 44°; hydrogen bond N3-H···N8 1.89 Å | 2.95 |
| 4 | C2-N3-C4-O5 -3°; N3-C4-C6-C7 24°; C4-C6-C7-N8 -61°; C6-C7-N8-H28 -73°; C4-C6-C9-C10 44°; hydrogen bond N3-H···N8 1.88 Å | 3.57 |
| 5 | C2-N3-C4-O5 0°; N3-C4-C6-C7 -79°; C4-C6-C7-N8 -65°; C6-C7-N8-H28 176°; C4-C6-C9-C10 169° | 4.43 |

## C#CNC(=O)[C@](CN)(C(C)C)[C@]12CC[C@H]1[C@@H]2Oc1nccnn1

| conformer | shape | energy above the lowest (kcal/mol) |
| --- | --- | --- |
| 1 | C2-N3-C4-O5 0°; N3-C4-C6-C7 -41°; C4-C6-C7-N8 66°; C6-C7-N8-H28 -158°; C4-C6-C9-C10 -167°; hydrogen bond N3-H···N8 1.85 Å | 0.00 |
| 2 | C2-N3-C4-O5 -1°; N3-C4-C6-C7 -44°; C4-C6-C7-N8 67°; C6-C7-N8-H28 -156°; C4-C6-C9-C10 -166°; hydrogen bond N3-H···N8 1.86 Å | 0.11 |
| 3 | C2-N3-C4-O5 3°; N3-C4-C6-C7 61°; C4-C6-C7-N8 -71°; C6-C7-N8-H28 -87°; C4-C6-C9-C10 -177°; hydrogen bond N3-H···N8 1.92 Å | 4.14 |
| 4 | C2-N3-C4-O5 4°; N3-C4-C6-C7 10°; C4-C6-C7-N8 179°; C6-C7-N8-H28 79°; C4-C6-C9-C10 -62° | 6.95 |
| 5 | C2-N3-C4-O5 -1°; N3-C4-C6-C7 -175°; C4-C6-C7-N8 59°; C6-C7-N8-H28 54°; C4-C6-C9-C10 -80°; hydrogen bond N8-H···O5 2.27 Å | 8.04 |

## [C-]#[N+]CCC(=O)O

| conformer | shape | energy above the lowest (kcal/mol) |
| --- | --- | --- |
| 1 | N2-C3-C4-C5 -179°; C3-C4-C5-O6 2°; C4-C5-O7-H12 -180° | 0.00 |
| 2 | N2-C3-C4-C5 -70°; C3-C4-C5-O6 -24°; C4-C5-O7-H12 178° | 0.49 |
| 3 | N2-C3-C4-C5 -62°; C3-C4-C5-O6 140°; C4-C5-O7-H12 180° | 1.40 |
| 4 | N2-C3-C4-C5 -180°; C3-C4-C5-O6 -1°; C4-C5-O7-H12 0° | 5.01 |
| 5 | N2-C3-C4-C5 -71°; C3-C4-C5-O6 -119°; C4-C5-O7-H12 -3°; hydrogen bond O7-H···N2 2.26 Å | 5.84 |